Calculated reaction enthalpies from bond strengths (isolated molecules, 298.15 K, bond dissociation enthalpies in kcal/mol, ±0.6 kcal/mol)

NCC1CCC(C(F)(F)F)CC1 + hydrogen peroxide, OO -> OCC1CCC(C(F)(F)F)CC1 + hydroxylamine, NO: ΔH -22.1 kcal/mol
  broken: C-N in NCC1CCC(C(F)(F)F)CC1 85.6, O-O in hydrogen peroxide, OO 50.1
  formed: C-O in OCC1CCC(C(F)(F)F)CC1 94.2, N-O in hydroxylamine, NO 63.6

NCC1CCC(C=O)CC1 + water, O -> O=CC1CCC(O)CC1 + methylamine, CN: ΔH 11.6 kcal/mol
  broken: C-C in NCC1CCC(C=O)CC1 81.7, O-H in water, O 118.6
  formed: C-O in O=CC1CCC(O)CC1 96.0, C-H in methylamine, CN 92.7

NCC1CCC(Cc2ccccc2)CC1 + hydrogen, [H][H] -> CC1CCC(Cc2ccccc2)CC1 + ammonia, N: ΔH -19.4 kcal/mol
  broken: C-N in NCC1CCC(Cc2ccccc2)CC1 85.4, H-H in hydrogen, [H][H] 104.1
  formed: C-H in CC1CCC(Cc2ccccc2)CC1 101.7, N-H in ammonia, N 107.2

O=C(O)C1CCC(CO)CC1 + chloromethane, CCl -> methane, C + O=C(O)C1(Cl)CCC(CO)CC1: ΔH -4.7 kcal/mol
  broken: H-C in O=C(O)C1CCC(CO)CC1 90.8, C-Cl in chloromethane, CCl 83.6
  formed: H-C in methane, C 104.7, C-Cl in O=C(O)C1(Cl)CCC(CO)CC1 74.4

O=C(O)C1CCC(Cc2ccccc2)CC1 + chlorine, ClCl -> O=C(O)C1CCC(Cl)CC1 + chloromethylbenzene, ClCc1ccccc1: ΔH -22.2 kcal/mol
  broken: C-C in O=C(O)C1CCC(Cc2ccccc2)CC1 77.7, Cl-Cl in chlorine, ClCl 57.8
  formed: C-Cl in O=C(O)C1CCC(Cl)CC1 86.1, C-Cl in chloromethylbenzene, ClCc1ccccc1 71.6